Calculated reaction thermochemistry (gas phase, 298.15 K, ±0.4 to 0.9 kcal/mol)

| reaction | type | ΔH (kcal/mol) | ΔG (kcal/mol) |
| --- | --- | --- | --- |
| C=CCOc1cccc(C=C)c1 + water, O -> C=Cc1cccc(OCCCO)c1 | addition of water to the C=C bond | -10.6 | 1.0 |
| C=CCOc1cccc(C=C)c1 + nitric acid, O[N+](=O)[O-] -> C=CCOc1cc(C=C)ccc1[N+](=O)[O-] + water, O | nitration of the aromatic ring with nitric acid | -25.5 | -24.0 |
| CC1CC1=O + water, O -> CC1CC1(O)O | hydration of the carbonyl group | -17.1 | -5.3 |
| CC1CC1=O + hydrogen, [H][H] -> CC1CC1O | hydrogenation of the C=O bond | -29.0 | -20.0 |
| NCc1cccc(NC(=O)CC(N)=O)c1 + chlorine, ClCl -> NCc1cccc(NC(=O)CC(N)=O)c1Cl + hydrogen chloride, Cl | chlorination of the aromatic ring | -29.8 | -28.6 |
| NCc1cccc(NC(=O)CC(N)=O)c1 + water, O -> NC(=O)CC(=O)O + NCc1cccc(N)c1 | hydrolysis of the C(=O)-N bond | 4.2 | 2.2 |
| CC(O)S(C)=O -> C=CS(C)=O + water, O | loss of water | 16.0 | 4.7 |
| CC(O)S(C)=O -> CC(=O)S(C)=O + hydrogen, [H][H] | loss of hydrogen from the alcohol | 19.5 | 9.7 |
| O=Cc1ccc2cc(C=O)oc2c1 + methane, C -> formaldehyde, C=O + Cc1ccc2cc(C=O)oc2c1 | exchange of groups with methane | 12.0 | 10.1 |
| O=Cc1ccc2cc(C=O)oc2c1 + chlorine, ClCl -> O=Cc1cc2ccc(C=O)c(Cl)c2o1 + hydrogen chloride, Cl | chlorination of the aromatic ring | -25.3 | -24.8 |
| CSc1cc(C)nc(CN)c1 + chlorine, ClCl -> CSc1cc(C)nc(C(N)Cl)c1 + hydrogen chloride, Cl | chlorination of a saturated carbon | -34.8 | -33.8 |
| CSc1cc(C)nc(CN)c1 + chlorine, ClCl -> CSc1cc(CN)nc(CCl)c1 + hydrogen chloride, Cl | chlorination of a saturated carbon | -26.4 | -25.5 |